**Computed electron affinities of radicals (isolated molecules, 298.15 K, from a machine-learned potential, ±0.5 kcal/mol)**

| radical | anion | electron affinity (kcal/mol) |
| --- | --- | --- |
| [CH2]S(=O)(=O)CC(=S)OCC1CC1 | [CH2-]S(=O)(=O)CC(=S)OCC1CC1 | 58.6 |
| CS(=O)(=O)[CH]C(=S)OCC1CC1 | CS(=O)(=O)[CH-]C(=S)OCC1CC1 | 74.7 |